## Acidities (calculated, isolated molecules, 298.15 K, machine-learned potential, ±0.5 kcal/mol)

### [N-]=[N+]=CC(=O)CC(F)F

ion formed,atom,deprotonation enthalpy (kcal/mol)
[N-]=[N+]=CC(=O)[CH-]C(F)F,C,347.5

### C#CC1C=CC(c2ccc(N)cc2)C=C1

ion formed,atom,deprotonation enthalpy (kcal/mol)
C#CC1C=CC(c2ccc([NH-])cc2)C=C1,N,363.6
[C-]#CC1C=CC(c2ccc(N)cc2)C=C1,C,374.4

### CC(=O)NCc1onnc1C(C)C

ion formed,atom,deprotonation enthalpy (kcal/mol)
CC(=O)[N-]Cc1onnc1C(C)C,N,345.7
[CH2-]C(=O)NCc1onnc1C(C)C,C,363.7

### COC(=O)CC(=O)NCSC

ion formed,atom,deprotonation enthalpy (kcal/mol)
COC(=O)[CH-]C(=O)NCSC,C,340.0
COC(=O)CC(=O)[N-]CSC,N,350.8

### COOCC(=O)NCNC(C)=O

ion formed,atom,deprotonation enthalpy (kcal/mol)
COOCC(=O)NC[N-]C(C)=O,N,347.6
COOCC(=O)[N-]CNC(C)=O,N,350.3
[CH2-]C(=O)NCNC(=O)COOC,C,367.1